**Calculated bond lengths and angles (gas phase, atoms numbered as in the SMILES, hydrogens last)**

**CC(=O)Cc1ccc(-c2ccc(N)cc2)cc1**

| bond | length (Å) |
| --- | --- |
| C1-C2 | 1.506 |
| C2=O3 | 1.211 |
| C2-C4 | 1.518 |
| C4-C5 | 1.509 |
| C5:C6 | 1.395 |
| C6:C7 | 1.387 |
| C7:C8 | 1.399 |
| C8-C9 | 1.476 |
| C9:C10 | 1.397 |
| C10:C11 | 1.387 |
| C11:C12 | 1.396 |
| C12-N13 | 1.396 |
| C12:C14 | 1.396 |
| C14:C15 | 1.387 |
| C8:C16 | 1.396 |
| C16:C17 | 1.390 |
| C17:C5 | 1.392 |
| C15:C9 | 1.397 |

| angle | value (degrees) |
| --- | --- |
| C1-C2-O3 | 122.3 |
| C1-C2-C4 | 116.5 |
| O3-C2-C4 | 121.2 |
| C2-C4-C5 | 110.0 |
| C4-C5-C6 | 119.9 |
| C4-C5-C17 | 121.6 |
| C6-C5-C17 | 118.5 |
| C5-C6-C7 | 120.7 |
| C6-C7-C8 | 121.1 |
| C7-C8-C9 | 121.0 |
| C7-C8-C16 | 118.0 |
| C9-C8-C16 | 121.0 |
| C8-C9-C10 | 121.1 |
| C8-C9-C15 | 121.3 |

**CC(=O)Cc1ccc(C=O)cc1**

| bond | length (Å) |
| --- | --- |
| C1-C2 | 1.505 |
| C2=O3 | 1.210 |
| C2-C4 | 1.522 |
| C4-C5 | 1.508 |
| C5:C6 | 1.395 |
| C6:C7 | 1.388 |
| C7:C8 | 1.393 |
| C8-C9 | 1.477 |
| C9=O10 | 1.210 |
| C8:C11 | 1.394 |
| C11:C12 | 1.386 |
| C12:C5 | 1.397 |

| angle | value (degrees) |
| --- | --- |
| C1-C2-O3 | 122.6 |
| C1-C2-C4 | 116.5 |
| O3-C2-C4 | 120.9 |
| C2-C4-C5 | 109.8 |
| C4-C5-C6 | 119.7 |
| C4-C5-C12 | 121.1 |
| C6-C5-C12 | 119.3 |
| C5-C6-C7 | 120.1 |
| C6-C7-C8 | 120.3 |
| C7-C8-C9 | 119.6 |
| C7-C8-C11 | 119.9 |
| C9-C8-C11 | 120.5 |
| C8-C9-O10 | 124.3 |
| C8-C11-C12 | 119.7 |

**CC(=O)Cc1ccc(N)cc1**

| bond | length (Å) |
| --- | --- |
| C1-C2 | 1.506 |
| C2=O3 | 1.211 |
| C2-C4 | 1.519 |
| C4-C5 | 1.509 |
| C5:C6 | 1.392 |
| C6:C7 | 1.390 |
| C7:C8 | 1.395 |
| C8-N9 | 1.397 |
| C8:C10 | 1.397 |
| C10:C11 | 1.387 |
| C11:C5 | 1.396 |

| angle | value (degrees) |
| --- | --- |
| C1-C2-O3 | 122.2 |
| C1-C2-C4 | 116.5 |
| O3-C2-C4 | 121.3 |
| C2-C4-C5 | 110.0 |
| C4-C5-C6 | 121.8 |
| C4-C5-C11 | 120.2 |
| C6-C5-C11 | 118.0 |
| C5-C6-C7 | 121.3 |
| C6-C7-C8 | 120.4 |
| C7-C8-N9 | 120.7 |
| C7-C8-C10 | 118.6 |
| N9-C8-C10 | 120.6 |
| C8-C10-C11 | 120.6 |
| C10-C11-C5 | 121.1 |